Bonds broken and formed (computed, gas phase, 298.15 K, bond dissociation enthalpies in kcal/mol, ±0.6 kcal/mol)

CC(=O)Oc1ncccc1C(N)=O + ClCl → CC(=O)Oc1ncccc1Cl + NC(=O)Cl: ΔH -21.4 kcal/mol
  broken: C-C in CC(=O)Oc1ncccc1C(N)=O 101.5, Cl-Cl in ClCl 57.8
  formed: C-Cl in CC(=O)Oc1ncccc1Cl 96.3, C-Cl in NC(=O)Cl 84.4

CC(=O)Oc1ncccc1Cl + Br → CC(=O)Oc1ncc(Br)cc1Cl + [H][H]: ΔH 15.6 kcal/mol
  broken: C-H in CC(=O)Oc1ncccc1Cl 114.2, Br-H in Br 87.2
  formed: C-Br in CC(=O)Oc1ncc(Br)cc1Cl 81.7, H-H in [H][H] 104.1

CC(=O)Oc1ncccc1O + Cl → CC(=O)OCl + Oc1cccnc1: ΔH 48.7 kcal/mol
  broken: O-C in CC(=O)Oc1ncccc1O 98.7, Cl-H in Cl 103.0
  formed: O-Cl in CC(=O)OCl 47.0, C-H in Oc1cccnc1 106.0

CC(=O)Oc1ncccc1S(C)(=O)=O + Cl → CS(=O)(=O)c1cccnc1OC(=O)CCl + [H][H]: ΔH 21.2 kcal/mol
  broken: C-H in CC(=O)Oc1ncccc1S(C)(=O)=O 99.5, Cl-H in Cl 103.0
  formed: C-Cl in CS(=O)(=O)c1cccnc1OC(=O)CCl 77.2, H-H in [H][H] 104.1